Computed positions (Å), relaxed molecules. Atoms in the order of the SMILES, hydrogens last

atom,x (Å),y (Å),z (Å)
C1,-0.542,-0.137,-0.308
O2,-1.109,1.101,-0.266
C3,-1.922,1.374,0.808
C4,-1.726,0.798,2.058
C5,-2.574,1.149,3.106
C6,-3.593,2.071,2.911
C7,-3.765,2.652,1.656
C8,-2.934,2.305,0.601
C9,0.633,-0.347,-0.918
C10,1.150,-1.722,-1.055
C11,2.026,-2.050,-2.090
C12,2.494,-3.353,-2.206
N13,2.168,-4.344,-1.373
C14,1.338,-4.024,-0.375
C15,0.816,-2.755,-0.173
C16,1.401,0.777,-1.521
C17,1.756,1.967,-0.675
C18,2.827,1.001,-1.092
H19,-1.139,-0.931,0.122
H20,-0.913,0.105,2.217
H21,-2.426,0.702,4.078
H22,-4.246,2.339,3.728
H23,-4.553,3.374,1.498
H24,-3.053,2.740,-0.381
H25,2.344,-1.302,-2.800
H26,3.169,-3.614,-3.011
H27,1.087,-4.825,0.308
H28,0.178,-2.577,0.681
H29,1.180,0.988,-2.560
H30,1.435,1.947,0.354
H31,1.733,2.939,-1.142
H32,3.222,0.334,-0.339
H33,3.538,1.316,-1.841

Bonds of each atom but hydrogen, with their lengths:
C1: O2 1.362, C9 1.340, H19 1.082
O2: C1 1.362, C3 1.374
C3: O2 1.374, C4 1.390, C8 1.391
C4: C3 1.390, C5 1.393, H20 1.080
C5: C4 1.393, C6 1.388, H21 1.080
C6: C5 1.388, C7 1.394, H22 1.080
C7: C6 1.394, C8 1.387, H23 1.080
C8: C3 1.391, C7 1.387, H24 1.081
C9: C1 1.340, C10 1.475, C16 1.489
C10: C9 1.475, C11 1.395, C15 1.399
C11: C10 1.395, C12 1.389, H25 1.079
C12: C11 1.389, N13 1.335, H26 1.082
N13: C12 1.335, C14 1.337
C14: N13 1.337, C15 1.387, H27 1.082
C15: C10 1.399, C14 1.387, H28 1.081
C16: C9 1.489, C17 1.503, C18 1.506, H29 1.083
C17: C16 1.503, C18 1.501, H30 1.078, H31 1.079
C18: C16 1.506, C17 1.501, H32 1.081, H33 1.080

Double bond: C1=C9
Aromatic bonds: C3:C4, C3:C8, C4:C5, C5:C6, C6:C7, C7:C8, C10:C11, C10:C15, C11:C12, C12:N13, N13:C14, C14:C15

SMILES: C(/Oc1ccccc1)=C(\c1ccncc1)C1CC1

---

atom,x (Å),y (Å),z (Å)
C1,1.322,-0.954,-1.879
S2,2.485,0.083,-1.050
O3,3.795,-0.430,-1.321
O4,2.177,1.448,-1.369
C5,2.217,-0.219,0.669
C6,1.073,-0.199,1.364
C7,-0.295,0.137,0.940
C8,-0.591,1.188,0.066
C9,-1.911,1.453,-0.276
C10,-2.951,0.685,0.236
C11,-2.648,-0.347,1.114
Cl12,-3.929,-1.307,1.774
C13,-1.340,-0.619,1.481
H14,1.512,-0.803,-2.939
H15,0.310,-0.649,-1.625
H16,1.513,-1.986,-1.599
H17,3.145,-0.503,1.148
H18,1.159,-0.509,2.400
H19,0.208,1.795,-0.333
H20,-2.136,2.270,-0.946
H21,-3.978,0.885,-0.028
H22,-1.134,-1.421,2.176

Bonds of each atom but hydrogen, with their lengths:
C1: S2 1.765, H14 1.087, H15 1.087, H16 1.086
S2: C1 1.765, O3 1.433, O4 1.435, C5 1.766
O3: S2 1.433
O4: S2 1.435
C5: S2 1.766, C6 1.339, H17 1.082
C6: C5 1.339, C7 1.471, H18 1.085
C7: C6 1.471, C8 1.399, C13 1.399
C8: C7 1.399, C9 1.389, H19 1.080
C9: C8 1.389, C10 1.391, H20 1.080
C10: C9 1.391, C11 1.388, H21 1.079
C11: C10 1.388, Cl12 1.732, C13 1.385
Cl12: C11 1.732
C13: C7 1.399, C11 1.385, H22 1.081

Double bonds: S2=O3, S2=O4, C5=C6
Aromatic bonds: C7:C8, C7:C13, C8:C9, C9:C10, C10:C11, C11:C13

SMILES: CS(=O)(=O)/C=C\c1cccc(Cl)c1

---

atom,x (Å),y (Å),z (Å)
C1,0.172,-1.261,5.336
O2,-0.401,-2.391,4.704
C3,-0.397,-2.381,3.355
C4,0.063,-1.413,2.549
C5,0.016,-1.498,1.085
C6,-0.046,-2.715,0.396
C7,-0.106,-2.737,-0.990
C8,-0.090,-1.553,-1.719
C9,-0.010,-0.328,-1.056
C10,0.010,0.941,-1.814
C11,0.701,1.037,-3.026
C12,0.722,2.223,-3.743
C13,0.045,3.341,-3.252
C14,0.065,4.571,-3.988
N15,0.084,5.566,-4.581
C16,-0.650,3.261,-2.045
C17,-0.665,2.068,-1.338
C18,0.044,-0.319,0.339
H19,0.096,-1.438,6.403
H20,-0.372,-0.352,5.073
H21,1.219,-1.150,5.050
H22,-0.844,-3.286,2.970
H23,0.457,-0.497,2.964
H24,-0.026,-3.648,0.941
H25,-0.160,-3.685,-1.508
H26,-0.155,-1.582,-2.798
H27,1.246,0.180,-3.398
H28,1.266,2.293,-4.674
H29,-1.178,4.127,-1.674
H30,-1.224,2.005,-0.415
H31,0.120,0.628,0.859

Bonds of each atom but hydrogen, with their lengths:
C1: O2 1.416, H19 1.084, H20 1.092, H21 1.091
O2: C1 1.416, C3 1.349
C3: O2 1.349, C4 1.341, H22 1.080
C4: C3 1.341, C5 1.467, H23 1.080
C5: C4 1.467, C6 1.400, C18 1.395
C6: C5 1.400, C7 1.387, H24 1.081
C7: C6 1.387, C8 1.391, H25 1.082
C8: C7 1.391, C9 1.395, H26 1.081
C9: C8 1.395, C10 1.478, C18 1.396
C10: C9 1.478, C11 1.398, C17 1.397
C11: C10 1.398, C12 1.386, H27 1.082
C12: C11 1.386, C13 1.396, H28 1.081
C13: C12 1.396, C14 1.434, C16 1.395
C14: C13 1.434, N15 1.158
N15: C14 1.158
C16: C13 1.395, C17 1.387, H29 1.080
C17: C10 1.397, C16 1.387, H30 1.081
C18: C5 1.395, C9 1.396, H31 1.083

Double bond: C3=C4
Triple bond: C14#N15
Aromatic bonds: C5:C6, C5:C18, C6:C7, C7:C8, C8:C9, C9:C18, C10:C11, C10:C17, C11:C12, C12:C13, C13:C16, C16:C17

SMILES: CO/C=C/c1cccc(-c2ccc(C#N)cc2)c1

---

atom,x (Å),y (Å),z (Å)
F1,-1.030,-1.255,-2.736
C2,-0.412,-1.271,-1.529
C3,0.537,-0.368,-1.305
C4,1.311,-0.215,-0.030
C5,1.079,1.136,0.604
C6,-0.186,1.474,1.087
C7,-0.418,2.718,1.659
C8,0.614,3.649,1.747
C9,1.876,3.324,1.265
C10,2.104,2.073,0.699
C11,-0.932,-2.334,-0.659
C12,-1.357,-3.646,-1.271
C13,-2.393,-2.706,-0.739
H14,0.746,0.333,-2.104
H15,1.041,-1.000,0.675
H16,2.377,-0.330,-0.236
H17,-0.993,0.757,1.005
H18,-1.402,2.964,2.032
H19,0.435,4.620,2.187
H20,2.681,4.041,1.328
H21,3.090,1.822,0.326
H22,-0.476,-2.384,0.317
H23,-1.140,-4.541,-0.710
H24,-1.271,-3.733,-2.342
H25,-2.888,-2.957,0.187
H26,-2.992,-2.170,-1.458

Bonds of each atom but hydrogen, with their lengths:
F1: C2 1.356
C2: F1 1.356, C3 1.329, C11 1.469
C3: C2 1.329, C4 1.499, H14 1.083
C4: C3 1.499, C5 1.510, H15 1.089, H16 1.092
C5: C4 1.510, C6 1.396, C10 1.392
C6: C5 1.396, C7 1.389, H17 1.083
C7: C6 1.389, C8 1.393, H18 1.081
C8: C7 1.393, C9 1.389, H19 1.081
C9: C8 1.389, C10 1.392, H20 1.080
C10: C5 1.392, C9 1.392, H21 1.084
C11: C2 1.469, C12 1.509, C13 1.510, H22 1.078
C12: C11 1.509, C13 1.497, H23 1.078, H24 1.078
C13: C11 1.510, C12 1.497, H25 1.080, H26 1.078

Double bond: C2=C3
Aromatic bonds: C5:C6, C5:C10, C6:C7, C7:C8, C8:C9, C9:C10

SMILES: F/C(=C/Cc1ccccc1)C1CC1

---

atom,x (Å),y (Å),z (Å)
C1,-0.545,-1.622,1.585
C2,-1.036,-1.601,0.142
C3,0.121,-1.576,-0.813
O4,-0.115,-1.127,-2.154
C5,0.745,-0.350,-1.313
C6,0.250,1.018,-0.962
O7,0.923,1.436,0.205
C8,0.574,2.756,0.554
H9,0.089,-2.490,1.767
H10,0.039,-0.728,1.800
H11,-1.380,-1.668,2.281
H12,-1.676,-0.739,-0.035
H13,-1.638,-2.486,-0.069
H14,0.764,-2.452,-0.768
H15,1.794,-0.395,-1.588
H16,-0.833,1.007,-0.808
H17,0.459,1.708,-1.789
H18,1.114,3.006,1.463
H19,-0.501,2.843,0.739
H20,0.851,3.460,-0.236

Bonds of each atom but hydrogen, with their lengths:
C1: C2 1.524, H9 1.090, H10 1.089, H11 1.088
C2: C1 1.524, C3 1.500, H12 1.088, H13 1.091
C3: C2 1.500, O4 1.434, C5 1.464, H14 1.088
O4: C3 1.434, C5 1.432
C5: C3 1.464, O4 1.432, C6 1.497, H15 1.085
C6: C5 1.497, O7 1.411, H16 1.094, H17 1.097
O7: C6 1.411, C8 1.409
C8: O7 1.409, H18 1.086, H19 1.094, H20 1.094

SMILES: CC[C@H]1O[C@H]1COC

---

atom,x (Å),y (Å),z (Å)
O1,2.203,0.754,2.729
N2,0.918,0.297,2.477
C3,0.504,0.609,1.316
C4,-0.851,0.159,0.870
C5,-0.789,-0.878,-0.212
C6,-1.307,-0.807,-1.474
C7,-1.078,-1.986,-2.234
C8,-0.383,-2.927,-1.533
S9,-0.008,-2.389,0.049
O10,1.349,1.247,0.429
C11,0.904,2.369,-0.177
F12,1.944,2.997,-0.683
F13,0.050,2.114,-1.170
F14,0.279,3.180,0.677
H15,2.353,0.442,3.624
H16,-1.429,1.008,0.504
H17,-1.352,-0.225,1.757
H18,-1.829,0.064,-1.843
H19,-1.409,-2.127,-3.251
H20,-0.070,-3.905,-1.857

Bonds of each atom but hydrogen, with their lengths:
O1: N2 1.387, H15 0.960
N2: O1 1.387, C3 1.271
C3: N2 1.271, C4 1.496, O10 1.381
C4: C3 1.496, C5 1.500, H16 1.090, H17 1.089
C5: C4 1.500, C6 1.366, S9 1.721
C6: C5 1.366, C7 1.421, H18 1.080
C7: C6 1.421, C8 1.364, H19 1.079
C8: C7 1.364, S9 1.713, H20 1.077
S9: C5 1.721, C8 1.713
O10: C3 1.381, C11 1.351
C11: O10 1.351, F12 1.316, F13 1.334, F14 1.333
F12: C11 1.316
F13: C11 1.334
F14: C11 1.333

Double bond: N2=C3
Aromatic bonds: C5:C6, C5:S9, C6:C7, C7:C8, C8:S9

SMILES: O/N=C(/Cc1cccs1)OC(F)(F)F